Bond dissociation enthalpies (computed, isolated molecules, 298.15 K, from a machine-learned potential, ±0.5 kcal/mol):

C#CCN(C)C(=O)CCO

bond: radicals formed; bond dissociation enthalpy (kcal/mol)
C-N: C#C[CH2] + C[N]C(=O)CCO; 77.5
C-H: C#C[CH]N(C)C(=O)CCO + [H] (hydrogen atom); 81.6
C-C: C#CCN(C)C([CH2])=O + [CH2]O; 87.0
C-C: C#CCN(C)[C]=O + [CH2]CO; 89.2
C-N: C#CC[N]C(=O)CCO + [CH3] (methyl radical); 91.3
C-N: C#CC[N]C + O=[C]CCO; 93.4
C-H: C#CCN([CH2])C(=O)CCO + [H] (hydrogen atom); 93.4
C-H: C#CCN(C)C(=O)C[CH]O + [H] (hydrogen atom); 95.0
C-H: C#CCN(C)C(=O)[CH]CO + [H] (hydrogen atom); 96.7
C-O: C#CCN(C)C(=O)C[CH2] + [OH] (hydroxyl radical); 97.6
O-H: C#CCN(C)C(=O)CC[O] + [H] (hydrogen atom); 108.1
C-C: [C]#C + [CH2]N(C)C(=O)CCO; 115.0
C-H: [C]#CCN(C)C(=O)CCO + [H] (hydrogen atom); 133.2

C#CCN(C)C(=O)CN

C-N: C#C[CH2] + C[N]C(=O)CN; 76.4
C-C: C#CCN(C)[C]=O + [CH2]N; 79.0
C-H: C#CCN(C)C(=O)[CH]N + [H] (hydrogen atom); 81.1
C-H: C#C[CH]N(C)C(=O)CN + [H] (hydrogen atom); 81.4
C-N: C#CCN(C)C([CH2])=O + [NH2] (amino radical); 83.2
C-N: C#CC[N]C(=O)CN + [CH3] (methyl radical); 90.0
C-N: C#CC[N]C + NC[C]=O; 90.8
C-H: C#CCN([CH2])C(=O)CN + [H] (hydrogen atom); 93.2
N-H: C#CCN(C)C(=O)C[NH] + [H] (hydrogen atom); 100.0
C-C: [C]#C + [CH2]N(C)C(=O)CN; 114.8
C-H: [C]#CCN(C)C(=O)CN + [H] (hydrogen atom); 133.0

C#CCN(C)C(=O)CN(C)C

C-N: C#CCN(C)C([CH2])=O + C[N]C; 76.8
C-C: C#CCN(C)[C]=O + [CH2]N(C)C; 77.7
C-N: C#C[CH2] + C[N]C(=O)CN(C)C; 78.1
C-N: C#CCN(C)C(=O)C[N]C + [CH3] (methyl radical); 79.8
C-H: C#C[CH]N(C)C(=O)CN(C)C + [H] (hydrogen atom); 82.2
C-H: C#CCN(C)C(=O)[CH]N(C)C + [H] (hydrogen atom); 84.5
C-N: C#CC[N]C + CN(C)C[C]=O; 90.9
C-N: C#CC[N]C(=O)CN(C)C + [CH3] (methyl radical); 91.6
C-H: C#CCN(C)C(=O)CN([CH2])C + [H] (hydrogen atom); 93.2
C-H: C#CCN([CH2])C(=O)CN(C)C + [H] (hydrogen atom); 93.9
C-C: [C]#C + [CH2]N(C)C(=O)CN(C)C; 116.3
C-H: [C]#CCN(C)C(=O)CN(C)C + [H] (hydrogen atom); 133.1

C#CCN(C)C(=O)CO

C-N: C#C[CH2] + C[N]C(=O)CO; 78.0
C-H: C#C[CH]N(C)C(=O)CO + [H] (hydrogen atom); 82.4
C-C: C#CCN(C)[C]=O + [CH2]O; 84.9
C-H: C#CCN(C)C(=O)[CH]O + [H] (hydrogen atom); 85.1
C-N: C#CC[N]C(=O)CO + [CH3] (methyl radical); 91.6
C-O: C#CCN(C)C([CH2])=O + [OH] (hydroxyl radical); 93.4
C-H: C#CCN([CH2])C(=O)CO + [H] (hydrogen atom); 93.9
C-N: C#CC[N]C + O=[C]CO; 94.6
O-H: C#CCN(C)C(=O)C[O] + [H] (hydrogen atom); 109.2
C-C: [C]#C + [CH2]N(C)C(=O)CO; 115.3
C-H: [C]#CCN(C)C(=O)CO + [H] (hydrogen atom); 133.3